# Bond dissociation enthalpy by substituent, calculated (gas phase, 298.15 K, from a machine-learned potential, ±0.02 eV)

| substituent | molecule | product | bond dissociation enthalpy (eV) |
| --- | --- | --- | --- |
| 4-nitrophenyl | NCC(CO)c1ccc([N+](=O)[O-])cc1 | NC[CH]c1ccc([N+](=O)[O-])cc1 + [CH2]O | 3.307 |
| dihydroxyboryl | NCC(CO)B(O)O | NC[CH]B(O)O + [CH2]O | 3.488 |
| chloro | NCC(Cl)CO | NC[CH]Cl + [CH2]O | 3.780 |
| methyl | CC(CN)CO | C[CH]CN + [CH2]O | 3.842 |
| acetoxy | CC(=O)OC(CN)CO | CC(=O)O[CH]CN + [CH2]O | 3.856 |
| methoxymethyl | COCC(CN)CO | COC[CH]CN + [CH2]O | 3.866 |
| trifluoromethyl | NCC(CO)C(F)(F)F | NC[CH]C(F)(F)F + [CH2]O | 3.878 |
| H | NCCCO | [CH2]CN + [CH2]O | 3.880 |